## Calculated conformers of CC[Si@](C)(CC(=O)O)[C@@]12Cc3[nH]nnc3C[C@H]1SCC[C@H](F)C2 (gas phase, atoms numbered as in the SMILES, hydrogens last, ±0.004 eV)

conformer	shape	relative energy (eV)
1	C1-C2-Si3-C4 54°; C2-Si3-C5-C6 173°; Si3-C5-C6-O7 89°; C5-C6-O8-H34 179°; C2-Si3-C9-C10 -165°	0.000
2	C1-C2-Si3-C4 47°; C2-Si3-C5-C6 166°; Si3-C5-C6-O7 83°; C5-C6-O8-H34 178°; C2-Si3-C9-C10 -163°	0.003
3	C1-C2-Si3-C4 51°; C2-Si3-C5-C6 130°; Si3-C5-C6-O7 81°; C5-C6-O8-H34 178°; C2-Si3-C9-C10 -56°	0.052
4	C1-C2-Si3-C4 59°; C2-Si3-C5-C6 -70°; Si3-C5-C6-O7 -104°; C5-C6-O8-H34 -180°; C2-Si3-C9-C10 171°	0.078
5	C1-C2-Si3-C4 64°; C2-Si3-C5-C6 -55°; Si3-C5-C6-O7 26°; C5-C6-O8-H34 180°; C2-Si3-C9-C10 -51°	0.097